Heats of reaction (calculated, gas phase, 298.15 K, ±0.5 to 1 kcal/mol)

reaction: heat of reaction (kcal/mol); ΔG (kcal/mol)
ethane (CC) + CCc1cc(C(C)C)cc(C(=O)OC)n1 ⇌ COC(=O)c1cc(C(C)C)cc(C(C)C)n1 + methane (C): -4.5; -3.3
COC(=O)c1nc(C(C)C)cc(C(C)C)c1[N+](=O)[O-] + water (O) ⇌ COC(=O)c1cc(C(C)C)cc(C(C)C)n1 + nitric acid (O[N+](=O)[O-]): 22.1; 20.4
CCCN=CCC(C)(C)Cl + hydrogen chloride (Cl) ⇌ CCCN=CCC(C)C + chlorine (ClCl): 33.8; 32.4
CCCNCCC(C)C ⇌ CCCN=CCC(C)C + hydrogen ([H][H]): 18.2; 9.2
CC(=O)OC(=O)CCOCCl + hydrogen chloride (Cl) ⇌ COCCC(=O)OC(C)=O + chlorine (ClCl): 32.1; 31.2
COCCC(=O)OC(=O)CCl + hydrogen chloride (Cl) ⇌ COCCC(=O)OC(C)=O + chlorine (ClCl): 22.6; 21.7
ammonia (N) + O=C(O)C1CC(C(F)(F)F)C(=O)O1 ⇌ NC(=O)C1CC(C(F)(F)F)C(=O)O1 + water (O): -5.1; -5.1
NC(=O)C1(Cl)CC(C(F)(F)F)C(=O)O1 + hydrogen chloride (Cl) ⇌ NC(=O)C1CC(C(F)(F)F)C(=O)O1 + chlorine (ClCl): 28.3; 27.7
C=CC(SC=CO)c1ccncc1Cl + hydrogen chloride (Cl) ⇌ C=CC(SC=CO)c1ccncc1 + chlorine (ClCl): 28.0; 27.2
C=CC(c1ccncc1)S(=O)C=CO + water (O) ⇌ C=CC(SC=CO)c1ccncc1 + hydrogen peroxide (OO): 52.8; 50.4
CC(=O)ONC=O + hydrogen ([H][H]) ⇌ CC(=O)ONCO: -10.9; -2.1
ethane (CC) + O=CONCO ⇌ CC(=O)ONCO + methane (C): -10.6; -10.0
acetic acid (CC(=O)O) + peracetic acid (CC(=O)OO) ⇌ O=C(O)CC(=O)OO + methane (C): 2.9; 5.7
O=C(O)C(Cl)C(=O)OO + hydrogen chloride (Cl) ⇌ O=C(O)CC(=O)OO + chlorine (ClCl): 20.1; 19.3
O=C(O)C1CCOC1 + water (O) ⇌ O=CC1CCOC1 + hydrogen peroxide (OO): 88.7; 87.1
ON=CC1CCOC1 + water (O) ⇌ O=CC1CCOC1 + hydroxylamine (NO): 13.0; 11.4